**Electron affinities of radicals (calculated, gas phase, 298.15 K, machine-learned potential, ±0.5 kcal/mol)**

radical: anion, electron affinity (kcal/mol)
COC(=O)[C](O)C(=O)OCBr: COC(=O)[C-](O)C(=O)OCBr, 56.9
COC(=O)C([O])C(=O)OCBr: COC(=O)C([O-])C(=O)OCBr, 71.8